Computed proton affinities (isolated molecules, 298.15 K, machine-learned potential, ±2 kJ/mol)

Cc1ccc(C2COOC2)cc1

ion formed: atom, proton affinity (kJ/mol)
- Cc1ccc(C2CO[OH+]C2)cc1: O, 786.9

Clc1ccc(C2COOC2)cc1

- Clc1ccc(C2CO[OH+]C2)cc1: O, 762.5

FC(F)(F)OC1COOC1

- FC(F)(F)OC1CO[OH+]C1: O, 728.1
- FC(F)(F)[OH+]C1COOC1: O, 678.8

FC(F)(F)c1ccc(C2COOC2)cc1

- FC(F)(F)c1ccc(C2CO[OH+]C2)cc1: O, 755.8

FCC1COOC1

- FCC1CO[OH+]C1: O, 770.7

Fc1ccc(C2COOC2)cc1

- Fc1ccc(C2CO[OH+]C2)cc1: O, 767.8

NC(=O)C1COOC1

- NC(=[OH+])C1COOC1: O, 870.8

NCC1COOC1

- [NH3+]CC1COOC1: N, 921.7

O=C(O)C1COOC1

- OC(=[OH+])C1COOC1: O, 806.6
- O=C(O)C1CO[OH+]C1: O, 755.0

O=[N+]([O-])c1ccc(C2COOC2)cc1

- O=[N+]([O-])c1ccc(C2CO[OH+]C2)cc1: O, 743.9

[SiH3]C1COOC1

- [SiH3]C1CO[OH+]C1: O, 772.4

c1ccc(C2COOC2)cc1

- c1ccc(C2CO[OH+]C2)cc1: O, 772.8